Bond dissociation enthalpies of CC(C)C1C=COC1, computed (gas phase, 298.15 K, ±0.5 kcal/mol)

bond  radicals formed                           bond dissociation enthalpy (kcal/mol)
C-H   CC(C)C1[C]=COC1 + hydrogen atom ([H])     117.8
C-H   CC(C)C1C=[C]OC1 + hydrogen atom ([H])     115.9
C-H   [CH2]C(C)C1C=COC1 + hydrogen atom ([H])   101.7
C-H   C[C](C)C1C=COC1 + hydrogen atom ([H])     96.7
C-H   CC(C)C1[CH]OC=C1 + hydrogen atom ([H])    93.6
C-C   methyl radical ([CH3]) + C[CH]C1C=COC1    88.4
C-H   CC(C)[C]1C=COC1 + hydrogen atom ([H])     81.7
C-C   isopropyl radical (C[CH]C) + [CH]1C=COC1  70.2